Relaxed molecules, calculated positions (Å). Atoms in the order of the SMILES, hydrogens last

C#C[C@@H](C=C)S/C=C\N

18
C#C[C@@H](C=C)S/C=C\N
C -1.191 -3.140 -1.366
C -0.810 -2.006 -1.216
C -0.330 -0.648 -1.007
C -1.204 0.182 -0.113
C -2.333 -0.236 0.456
S 1.383 -0.778 -0.320
C 1.922 0.885 -0.462
C 1.904 1.730 0.587
N 1.346 1.482 1.813
H -1.524 -4.137 -1.510
H -0.216 -0.154 -1.973
H -0.840 1.188 0.059
H -2.902 0.422 1.096
H -2.708 -1.237 0.293
H 2.341 1.215 -1.401
H 2.316 2.725 0.468
H 1.127 0.516 2.003
H 1.714 1.995 2.593

N#Cc1ccc([SiH2]OCc2ccccc2)cc1

30
N#Cc1ccc([SiH2]OCc2ccccc2)cc1
N 3.146 4.280 -0.122
C 2.368 3.477 -0.428
C 1.406 2.480 -0.800
C 1.719 1.548 -1.792
C 0.788 0.581 -2.134
C -0.461 0.516 -1.500
Si -1.665 -0.843 -1.926
O -1.124 -2.328 -1.491
C -1.149 -2.829 -0.156
C -0.545 -1.870 0.832
C 0.818 -1.574 0.774
C 1.373 -0.639 1.635
C 0.570 0.006 2.575
C -0.784 -0.293 2.649
C -1.339 -1.225 1.776
C -0.755 1.467 -0.519
C 0.165 2.444 -0.164
H 2.681 1.590 -2.281
H 1.041 -0.141 -2.901
H -2.946 -0.532 -1.251
H -1.825 -0.918 -3.387
H -0.591 -3.765 -0.174
H -2.180 -3.052 0.127
H 1.438 -2.069 0.037
H 2.427 -0.409 1.577
H 1.002 0.736 3.245
H -1.409 0.202 3.379
H -2.398 -1.450 1.825
H -1.710 1.437 -0.009
H -0.065 3.172 0.602

CSC1CCCC1

19
CSC1CCCC1
C 0.981 2.640 0.261
S 0.516 1.416 -0.972
C -0.675 0.444 -0.009
C -1.268 -0.631 -0.921
C -0.202 -1.739 -0.957
C 0.617 -1.575 0.346
C -0.020 -0.392 1.090
H 0.107 3.192 0.600
H 1.481 2.182 1.112
H 1.671 3.331 -0.219
H -1.431 1.131 0.374
H -1.529 -0.252 -1.908
H -2.182 -1.001 -0.453
H 0.443 -1.612 -1.825
H -0.658 -2.724 -1.036
H 1.655 -1.351 0.110
H 0.609 -2.478 0.955
H -0.810 -0.745 1.759
H 0.694 0.165 1.694

N#Cc1ccc([C@@H]2CC[C@@H]([C@H]3CO3)C2)cc1

31
N#Cc1ccc([C@@H]2CC[C@@H]([C@H]3CO3)C2)cc1
N -2.957 -5.444 2.807
C -2.456 -4.547 2.271
C -1.840 -3.435 1.609
C -0.755 -2.783 2.200
C -0.166 -1.707 1.556
C -0.638 -1.259 0.317
C 0.004 -0.093 -0.379
C 1.502 -0.241 -0.659
C 1.896 1.171 -1.085
C 1.101 2.099 -0.149
C 0.583 3.350 -0.805
C 1.169 3.944 -2.003
O -0.048 3.191 -2.080
C -0.061 1.230 0.402
C -1.720 -1.922 -0.258
C -2.324 -3.001 0.375
H -0.384 -3.123 3.156
H 0.671 -1.208 2.025
H -0.499 0.054 -1.338
H 1.718 -0.997 -1.413
H 2.022 -0.523 0.259
H 2.969 1.351 -1.039
H 1.568 1.330 -2.113
H 1.735 2.418 0.682
H 0.036 4.015 -0.144
H 1.057 5.006 -2.182
H 2.025 3.472 -2.468
H 0.081 1.034 1.466
H -1.029 1.717 0.288
H -2.098 -1.588 -1.215
H -3.162 -3.508 -0.080